Computed isomers (gas phase, 298.15 K)

**C5H6N2O3S2 (±2 kJ/mol)**

{"isomer": "NS(=O)(=O)[C@H]1Cc2ncoc2S1", "relative_enthalpy_kj_per_mol": 17.9}
{"isomer": "CN(C=O)S(=O)(=O)c1ccns1", "relative_enthalpy_kj_per_mol": 0.0}

**C8H14OS (±1.9 kJ/mol)**

{"isomer": "CSCC(=O)CC1CCC1", "relative_enthalpy_kj_per_mol": 64.2}
{"isomer": "CCCSC(=O)CC1CC1", "relative_enthalpy_kj_per_mol": 41.1}
{"isomer": "CCC/C=C/C(=O)CSC", "relative_enthalpy_kj_per_mol": 36.9}
{"isomer": "CCCC(=O)/C=C/CSC", "relative_enthalpy_kj_per_mol": 34.5}
{"isomer": "CC(C)C/C=C/C(=O)CS", "relative_enthalpy_kj_per_mol": 27.8}
{"isomer": "CC(C)CC(=O)/C=C/CS", "relative_enthalpy_kj_per_mol": 25.1}
{"isomer": "C=CCC(=O)SCC(C)C", "relative_enthalpy_kj_per_mol": 10.7}
{"isomer": "C=C(C)CSC(=O)CCC", "relative_enthalpy_kj_per_mol": 0.0}

**C7H17NO (±1.7 kJ/mol)**

{"isomer": "COCNCC(C)(C)C", "relative_enthalpy_kj_per_mol": 44.1}
{"isomer": "CC(C)(C)CNCCO", "relative_enthalpy_kj_per_mol": 14.5}
{"isomer": "CC(C)C[C@H](CN)CO", "relative_enthalpy_kj_per_mol": 0.0}

**C11H13N5O (±1.1 kJ/mol)**

{"isomer": "CN(C)c1cc2c(N)cncc2c(/C=N/O)n1", "relative_enthalpy_kj_per_mol": 0.6}
{"isomer": "CN(C)c1cc2c(N)cncc2c(/C=N\\O)n1", "relative_enthalpy_kj_per_mol": 0.0}

**C12H18N6O2S (±4 kJ/mol)**

{"isomer": "CS[C@]12NC[C@H]1[C@@H]2/C(=N/O)[C@H](C)CC(=O)Nc1cn[nH]n1", "relative_enthalpy_kj_per_mol": 136.2}
{"isomer": "N[C@H]1SC[C@H](NC(=O)c2cc(NO)nnn2)[C@@H]2CCC[C@H]21", "relative_enthalpy_kj_per_mol": 0.0}

**C5H2F3N3O3 (±3 kJ/mol)**

{"isomer": "O=[N+]([O-])c1cnc(OC(F)(F)F)cn1", "relative_enthalpy_kj_per_mol": 229.8}
{"isomer": "O=[N+]([O-])c1nccc(OC(F)(F)F)n1", "relative_enthalpy_kj_per_mol": 212.6}
{"isomer": "O=[N+]([O-])c1ccnc(OC(F)(F)F)n1", "relative_enthalpy_kj_per_mol": 204.6}
{"isomer": "O=C(/C=C/c1nnon1)OC(F)(F)F", "relative_enthalpy_kj_per_mol": 184.5}
{"isomer": "O=C(O)c1cnnc(OC(F)(F)F)n1", "relative_enthalpy_kj_per_mol": 0.0}